# Vibrations, computed (isolated molecules, harmonic)

## N[C@@H](CCl)CBr, C3H7BrClN

Harmonic vibrations (cm^-1): 56, 170, 188, 221, 293, 327, 408, 543, 681, 725, 827, 862, 900, 956, 1081, 1133, 1142, 1189, 1240, 1278, 1330, 1372, 1415, 1476, 1479, 1654, 3047, 3099, 3110, 3169, 3178, 3501, 3593
Zero-point energy: 273.0 kJ/mol
Entropy at 298.15 K (vibrations below 60 cm^-1 counted as 60): 366.9 J/(mol K)
Rotational constants (GHz): 2.979, 0.902, 0.760

## NS(=O)(=O)[C@@H]1CCCCCNC1, C7H16N2O2S

Harmonic vibrations (cm^-1): 62, 70, 124, 160, 196, 206, 231, 248, 285, 323, 344, 373, 399, 426, 444, 481, 508, 541, 565, 654, 729, 770, 791, 812, 858, 873, 880, 937, 961, 996, 1020, 1042, 1052, 1089, 1127, 1129, 1160, 1171, 1175, 1204, 1244, 1265, 1285, 1300, 1314, 1341, 1348, 1367, 1376, 1394, 1395, 1402, 1413, 1435, 1474, 1486, 1493, 1493, 1503, 1505, 1516, 1594, 2959, 3001, 3017, 3034, 3043, 3053, 3060, 3066, 3068, 3082, 3082, 3089, 3110, 3538, 3563, 3649
Zero-point energy: 644.6 kJ/mol
Entropy at 298.15 K (vibrations below 60 cm^-1 counted as 60): 451.9 J/(mol K)
Rotational constants (GHz): 1.490, 0.549, 0.476

## CC(=O)NC/C=N/CC(=O)O, C6H10N2O3

Harmonic vibrations (cm^-1): 20, 28, 45, 51, 75, 120, 164, 226, 240, 298, 342, 424, 463, 484, 527, 618, 639, 644, 656, 715, 834, 910, 948, 996, 1011, 1039, 1059, 1062, 1118, 1167, 1190, 1247, 1253, 1277, 1317, 1382, 1392, 1413, 1428, 1478, 1482, 1490, 1502, 1551, 1730, 1749, 1836, 2994, 3025, 3040, 3054, 3059, 3107, 3146, 3148, 3627, 3773
Zero-point energy: 440.3 kJ/mol
Entropy at 298.15 K (vibrations below 60 cm^-1 counted as 60): 468.5 J/(mol K)
Rotational constants (GHz): 2.808, 0.392, 0.366

## CC(=O)[C@@H]1C[C@@H](C(C)C)C(=O)O1, C9H14O3

Harmonic vibrations (cm^-1): 24, 52, 64, 84, 156, 162, 194, 230, 256, 274, 310, 340, 394, 446, 462, 495, 552, 569, 616, 707, 764, 767, 813, 874, 934, 960, 968, 973, 990, 1017, 1039, 1049, 1097, 1125, 1170, 1178, 1201, 1227, 1241, 1285, 1302, 1326, 1359, 1366, 1373, 1392, 1402, 1411, 1428, 1465, 1479, 1493, 1500, 1507, 1517, 1517, 1777, 1850, 3012, 3030, 3038, 3050, 3051, 3079, 3089, 3103, 3112, 3116, 3120, 3122, 3151, 3171
Zero-point energy: 578.8 kJ/mol
Entropy at 298.15 K (vibrations below 60 cm^-1 counted as 60): 466.0 J/(mol K)
Rotational constants (GHz): 1.554, 0.649, 0.530

## CC(=O)[C@@H]1C[C@H](C(C)C)C(=O)O1, C9H14O3

Harmonic vibrations (cm^-1): 35, 58, 65, 97, 152, 161, 200, 224, 257, 275, 279, 313, 390, 408, 484, 506, 558, 576, 609, 660, 735, 810, 822, 879, 934, 941, 974, 991, 999, 1022, 1037, 1048, 1101, 1138, 1167, 1185, 1209, 1230, 1267, 1276, 1309, 1343, 1350, 1365, 1373, 1390, 1401, 1411, 1428, 1467, 1477, 1493, 1500, 1507, 1517, 1518, 1779, 1851, 3022, 3030, 3036, 3050, 3052, 3064, 3079, 3102, 3110, 3115, 3120, 3120, 3145, 3171
Zero-point energy: 578.8 kJ/mol
Entropy at 298.15 K (vibrations below 60 cm^-1 counted as 60): 467.0 J/(mol K)
Rotational constants (GHz): 1.485, 0.614, 0.533

## C(=C\Oc1ccccc1)/Oc1ccccc1, C14H12O2

Harmonic vibrations (cm^-1): 19, 31, 40, 79, 99, 202, 218, 248, 263, 323, 368, 420, 420, 455, 508, 513, 593, 595, 608, 622, 638, 703, 704, 768, 768, 802, 836, 838, 860, 860, 908, 910, 935, 981, 981, 999, 999, 1017, 1017, 1044, 1044, 1099, 1099, 1156, 1157, 1172, 1173, 1188, 1190, 1274, 1276, 1302, 1316, 1327, 1332, 1354, 1356, 1492, 1492, 1528, 1532, 1640, 1640, 1650, 1650, 1742, 3179, 3184, 3185, 3186, 3192, 3193, 3204, 3204, 3209, 3210, 3214, 3215
Zero-point energy: 584.7 kJ/mol
Entropy at 298.15 K (vibrations below 60 cm^-1 counted as 60): 476.9 J/(mol K)
Rotational constants (GHz): 1.724, 0.187, 0.177